**Computed geometry and vibrations (isolated molecules, Å, at the energy minimum)**

**C[C@H]1C[C@@H]2[C@H]1C[C@H](N)C[C@](Cl)(C(N)=O)[C@H]2Br, C11H18BrClN2O**

34
C[C@H]1C[C@@H]2[C@H]1C[C@H](N)C[C@](Cl)(C(N)=O)[C@H]2Br
H 1.1157 3.3185 -0.5633
C -0.4313 -0.5138 -1.3823
C 0.0548 1.7964 -3.2675
H 0.3346 1.1118 -4.0692
H -1.2365 -2.9425 -1.9699
H -1.3237 0.0790 -1.1616
C 0.1000 -0.5782 1.7978
H -1.4455 -3.5431 -0.4747
C 0.8452 0.2878 -1.2307
C 0.9295 1.6099 -2.0473
H -0.4937 2.5854 -0.7033
H -0.5228 -0.8272 -2.4264
C 0.5800 2.3942 -0.7654
H 1.9731 1.7902 -2.3100
H 0.5845 -2.1968 -0.5510
Cl 1.7808 -1.2261 1.8457
H -1.7919 -1.0849 0.9831
H -0.9958 1.6268 -3.0312
O -1.7029 -0.1657 3.2773
H 0.1488 2.8130 -3.6501
H -0.9210 1.1474 1.1301
C -0.5650 -0.5834 3.1915
H 2.0114 1.1925 0.3588
Br 0.7331 2.1045 2.6730
C 0.9661 1.1493 0.0585
N -1.4445 -2.6858 -1.0135
H -0.8210 -2.4620 1.4665
C -0.7846 -1.5009 0.9453
C -0.4226 -1.7639 -0.5101
C 0.1185 0.8618 1.2771
H 1.6916 -0.3846 -1.3802
N 0.1224 -1.1062 4.2252
H -0.2904 -1.0099 5.1353
H 1.1034 -1.2935 4.1423

Harmonic vibrations (cm^-1): 42, 59, 74, 114, 125, 139, 145, 180, 194, 207, 235, 238, 277, 295, 299, 318, 346, 362, 364, 411, 426, 453, 467, 511, 551, 593, 606, 644, 667, 721, 766, 807, 855, 874, 882, 901, 910, 936, 962, 970, 1009, 1032, 1052, 1070, 1084, 1103, 1104, 1116, 1143, 1164, 1180, 1200, 1205, 1225, 1250, 1256, 1267, 1281, 1289, 1299, 1311, 1330, 1356, 1368, 1386, 1398, 1400, 1418, 1422, 1439, 1479, 1492, 1495, 1503, 1507, 1614, 1658, 1761, 2984, 3018, 3030, 3031, 3041, 3047, 3057, 3067, 3091, 3100, 3104, 3110, 3113, 3124, 3494, 3581, 3600, 3736
Zero-point energy: 7.806 eV
Entropy at 298.15 K (vibrations below 60 cm^-1 counted as 60): 543.2 J/(mol K)
Rotational constants (GHz): 0.472, 0.336, 0.238

**C[C@H]1C[C@@H]2[C@H]1C[C@H](N)C[C@](Cl)(C(N)=O)[C@@H]2Br, C11H18BrClN2O**

34
C[C@H]1C[C@@H]2[C@H]1C[C@H](N)C[C@](Cl)(C(N)=O)[C@@H]2Br
C -1.1042 -0.6317 -0.7611
O 2.9692 0.7413 2.6134
C -2.5060 0.5105 -2.7052
H 0.6714 1.4750 1.7527
C 0.3769 0.4377 1.9158
H -2.2971 1.5090 -2.3214
H -1.4304 -0.7248 1.8401
C -1.1109 0.2895 1.5889
H -1.6953 1.0541 3.3982
N -1.9089 1.1956 2.4183
H -1.6657 -1.4623 -2.6823
H -0.9874 1.4665 -0.2157
H 4.6430 -0.9445 1.9761
C 0.0329 -0.1183 -2.5372
H 2.4526 -0.7261 -0.6494
H 0.5149 -0.5281 -3.4228
H 0.1771 0.9607 -2.5194
C -1.4639 0.5426 0.1278
H -2.5457 0.5738 -3.7930
Cl 1.0014 -2.1791 1.4536
C -1.4442 -0.4755 -2.2721
C 2.7863 -0.1868 1.8586
H 3.5352 -1.9533 1.1431
H -1.6575 2.1557 2.2106
C 1.4062 -0.4238 1.1942
H -1.5063 -1.5386 -0.3063
C 0.3835 -0.7558 -1.1769
C 1.5384 -0.2337 -0.3287
N 3.7789 -1.0361 1.4713
H -2.5428 0.7021 0.0828
H 0.5131 0.2517 2.9819
H 0.5967 -1.8146 -1.3320
H -3.4940 0.2137 -2.3516
Br 1.9825 1.6535 -0.6524

Harmonic vibrations (cm^-1): 50, 60, 66, 107, 122, 147, 164, 189, 204, 210, 229, 240, 249, 284, 310, 324, 349, 371, 397, 436, 438, 461, 476, 498, 540, 591, 596, 645, 667, 713, 753, 801, 860, 866, 892, 898, 902, 924, 950, 958, 998, 1019, 1040, 1066, 1087, 1110, 1124, 1145, 1151, 1168, 1178, 1196, 1212, 1238, 1243, 1251, 1264, 1278, 1297, 1318, 1325, 1342, 1352, 1366, 1379, 1395, 1400, 1410, 1420, 1438, 1467, 1493, 1498, 1503, 1508, 1626, 1659, 1777, 3020, 3032, 3042, 3046, 3054, 3057, 3062, 3068, 3080, 3105, 3106, 3112, 3112, 3128, 3479, 3565, 3587, 3713
Zero-point energy: 7.814 eV
Entropy at 298.15 K (vibrations below 60 cm^-1 counted as 60): 541.8 J/(mol K)
Rotational constants (GHz): 0.474, 0.330, 0.280